Reaction thermochemistry (calculated, gas phase, 298.15 K, machine-learned potential, ±0.6 kcal/mol):

| reaction | heat of reaction (kcal/mol) | ΔG (kcal/mol) | log10 K |
| --- | --- | --- | --- |
| CC#CC(O)C(C)=O + CO (methanol) -> CC#CC(O)C(C)(O)OC | -10.9 | 2.9 | -2.1 |
| CC#CC(O)C(C)=O + [H][H] (hydrogen) -> CC=CC(O)C(C)=O | -41.6 | -31.8 | 23.3 |
| CC#CC(O)C(C)=O + O (water) -> CC#CC(O)C(C)(O)O | -7.4 | 4.9 | -3.6 |
| CC#CC(O)C(C)=O + NO (hydroxylamine) -> CC#CC(O)C(C)=NO + O (water) | -9.3 | -7.8 | 5.7 |
| CC#CCC(=O)C(O)c1ccc(C)cc1 + CN (methylamine) -> CC#CCC(=NC)C(O)c1ccc(C)cc1 + O (water) | -1.5 | -0.3 | 0.2 |
| CC#CCC(=O)C(O)c1ccc(C)cc1 + C#N (hydrogen cyanide) -> CC#CCC(O)(C#N)C(O)c1ccc(C)cc1 | -12.5 | -0.6 | 0.4 |
| CC#CCC(=O)C(O)c1ccc(C)cc1 + ClCl (chlorine) -> CC#CCC(=O)C(O)c1ccc(C)cc1Cl + Cl (hydrogen chloride) | -28.8 | -27.6 | 20.2 |
| CC#CCC(=O)C(O)c1ccc(C)cc1 + [H][H] (hydrogen) -> CC#CCC(O)C(O)c1ccc(C)cc1 | -16.9 | -7.8 | 5.7 |
| CC(=O)C(N)O + CN (methylamine) -> CN=C(C)C(N)O + O (water) | -2.5 | -1.4 | 1.0 |
| CC(=O)C(N)O + CO (methanol) -> COC(C)(O)C(N)O | -11.8 | 2.2 | -1.6 |
| CC(=O)C(N)O + ClCl (chlorine) -> CC(=O)C(N)(O)Cl + Cl (hydrogen chloride) | -33.9 | -32.9 | 24.1 |
| CC(=O)C(N)O + O (water) -> CC(O)(O)C(N)O | -8.1 | 4.5 | -3.3 |
| CC(=O)C(O)B(O)O -> CC(=O)C(=O)B(O)O + [H][H] (hydrogen) | 26.1 | 17.2 | -12.6 |
| CC(=O)C(O)B(O)O + CN (methylamine) -> CN=C(C)C(O)B(O)O + O (water) | -1.2 | -0.1 | 0.1 |
| CC(=O)C(O)B(O)O + C#N (hydrogen cyanide) -> CC(O)(C#N)C(O)B(O)O | -5.9 | 5.7 | -4.2 |
| CC(=O)C(O)B(O)O + ClCl (chlorine) -> O=C(CCl)C(O)B(O)O + Cl (hydrogen chloride) | -23.6 | -22.7 | 16.6 |
| CC(=O)C(O)C#N + O (water) -> CC(O)(O)C(O)C#N | -7.9 | 4.4 | -3.2 |
| CC(=O)C(O)C#N + CO (methanol) -> COC(C)(O)C(O)C#N | -11.9 | 1.9 | -1.4 |
| CC(=O)C(O)C#N + NO (hydroxylamine) -> CC(=NO)C(O)C#N + O (water) | -10.1 | -8.8 | 6.4 |
| CC(=O)C(O)C#N + ClCl (chlorine) -> CC(=O)C(O)(Cl)C#N + Cl (hydrogen chloride) | -27.6 | -26.7 | 19.5 |
| CC(=O)C(O)C(=O)O -> CC(=O)C(=O)C(=O)O + [H][H] (hydrogen) | 30.2 | 20.4 | -14.9 |
| CC(=O)C(O)C(=O)O + ClCl (chlorine) -> O=C(O)C(O)C(=O)CCl + Cl (hydrogen chloride) | -23.0 | -22.1 | 16.2 |
| CC(=O)C(O)C(=O)O + NO (hydroxylamine) -> CC(=NO)C(O)C(=O)O + O (water) | -9.9 | -7.4 | 5.4 |
| CC(=O)C(O)C(=O)O + ClCl (chlorine) -> CC(=O)C(O)(Cl)C(=O)O + Cl (hydrogen chloride) | -28.1 | -27.1 | 19.9 |
| CC(=O)C(O)C(C)(C)C + ClCl (chlorine) -> CC(=O)C(O)(Cl)C(C)(C)C + Cl (hydrogen chloride) | -32.7 | -31.7 | 23.2 |
| CC(=O)C(O)C(C)(C)C + NO (hydroxylamine) -> CC(=NO)C(O)C(C)(C)C + O (water) | -10.1 | -8.6 | 6.3 |
| CC(=O)C(O)C(C)(C)C + C (methane) -> CC(=O)C(C)O + CC(C)C (isobutane) | 2.7 | 0.2 | -0.2 |
| CC(=O)C(O)C(C)(C)C -> CC(=O)C(=O)C(C)(C)C + [H][H] (hydrogen) | 19.2 | 9.7 | -7.1 |
| CC(=O)C(O)C(C)C + ClCl (chlorine) -> CC(=O)C(O)C(C)(C)Cl + Cl (hydrogen chloride) | -31.5 | -30.3 | 22.2 |
| CC(=O)C(O)C(C)C + [H][H] (hydrogen) -> CC(C)C(O)C(C)O | -12.5 | -3.5 | 2.6 |
| CC(=O)C(O)C(C)C + CN (methylamine) -> CN=C(C)C(O)C(C)C + O (water) | -1.6 | -0.8 | 0.6 |
| CC(=O)C(O)C(C)C + C (methane) -> CC(=O)CO + CC(C)C (isobutane) | 6.3 | 4.1 | -3.0 |